## Bond strengths (calculated, gas phase, 298.15 K, some bonds left out, machine-learned potential, ±0.019 eV)

### C=CCC(O)OC

bond,radicals formed,bond dissociation enthalpy (eV)
C-H,[CH]=CCC(O)OC + [H],4.822
C-H,C=[C]CC(O)OC + [H],4.717
O-H,C=CCC([O])OC + [H],4.643
C-C,[CH]=C + [CH2]C(O)OC,4.456
C-O,C=CC[CH]OC + [OH],4.357
C-H,C=CC[C](O)OC + [H],4.240
C-H,[CH2]OC(O)CC=C + [H],4.207
C-O,C=CC[CH]O + C[O],3.933
C-H,C=C[CH]C(O)OC + [H],3.833
C-O,C=CCC([O])O + [CH3],3.690
C-C,[CH2]C=C + CO[CH]O,3.286

### CC(OO)C(F)(F)F

bond,radicals formed,bond dissociation enthalpy (eV)
C-F,CC(OO)[C](F)F + [F],5.506
C-H,[CH2]C(OO)C(F)(F)F + [H],4.503
O-H,CC(O[O])C(F)(F)F + [H],3.828
C-O,C[CH]C(F)(F)F + [O]O,3.001
O-O,CC([O])C(F)(F)F + [OH],1.959

### CN(C=O)CC=O

bond,radicals formed,bond dissociation enthalpy (eV)
C-H,CN([C]=O)CC=O + [H],4.130
C-H,[CH2]N(C=O)CC=O + [H],4.113
C-N,C[N]CC=O + [CH]=O,4.076
C-N,[CH3] + O=CC[N]C=O,4.049
C-H,CN(C=O)C[C]=O + [H],3.880
C-N,C[N]C=O + [CH2]C=O,3.708
C-H,CN([CH]C=O)C=O + [H],3.550
C-C,[CH2]N(C)C=O + [CH]=O,3.276